Bond dissociation enthalpies, calculated (isolated molecules, 298.15 K, from a machine-learned potential, ±2 kJ/mol)

COc1cc(-c2ccccc2)cc(OC(C)=O)n1:

bond,radicals formed,bond dissociation enthalpy (kJ/mol)
C-C,COc1c[c]cc(OC(C)=O)n1 + phenyl radical ([c]1ccccc1),496.6
C-H,COc1cc(-c2ccccc2)[c]c(OC(C)=O)n1 + hydrogen atom ([H]),484.8
C-H,COc1[c]c(-c2ccccc2)cc(OC(C)=O)n1 + hydrogen atom ([H]),483.8
C-H,COc1cc(-c2cc[c]cc2)cc(OC(C)=O)n1 + hydrogen atom ([H]),472.8
C-H,COc1cc(-c2c[c]ccc2)cc(OC(C)=O)n1 + hydrogen atom ([H]),471.8
C-H,COc1cc(-c2[c]cccc2)cc(OC(C)=O)n1 + hydrogen atom ([H]),471.3
C-O,methoxy radical (C[O]) + CC(=O)Oc1cc(-c2ccccc2)c[c]n1,440.8
C-O,COc1cc(-c2ccccc2)c[c]n1 + CC([O])=O,415.2
C-H,[CH2]Oc1cc(-c2ccccc2)cc(OC(C)=O)n1 + hydrogen atom ([H]),412.8
C-H,[CH2]C(=O)Oc1cc(-c2ccccc2)cc(OC)n1 + hydrogen atom ([H]),412.6
C-C,COc1cc(-c2ccccc2)cc(O[C]=O)n1 + methyl radical ([CH3]),386.0
C-O,COc1cc(-c2ccccc2)cc([O])n1 + acetyl radical (C[C]=O),317.8
C-O,methyl radical ([CH3]) + CC(=O)Oc1cc(-c2ccccc2)cc([O])n1,302.2

COc1cc(C(F)(F)F)cc(S(C)(=O)=O)n1:

bond,radicals formed,bond dissociation enthalpy (kJ/mol)
C-H,COc1cc(C(F)(F)F)[c]c(S(C)(=O)=O)n1 + hydrogen atom ([H]),496.2
C-F,COc1cc([C](F)F)cc(S(C)(=O)=O)n1 + fluorine atom ([F]),492.5
C-H,COc1[c]c(C(F)(F)F)cc(S(C)(=O)=O)n1 + hydrogen atom ([H]),489.2
C-C,COc1c[c]cc(S(C)(=O)=O)n1 + F[C](F)F,451.5
C-O,methoxy radical (C[O]) + CS(=O)(=O)c1cc(C(F)(F)F)c[c]n1,447.9
C-H,[CH2]S(=O)(=O)c1cc(C(F)(F)F)cc(OC)n1 + hydrogen atom ([H]),438.6
C-H,[CH2]Oc1cc(C(F)(F)F)cc(S(C)(=O)=O)n1 + hydrogen atom ([H]),415.7
C-O,methyl radical ([CH3]) + CS(=O)(=O)c1cc(C(F)(F)F)cc([O])n1,321.2
C-S,COc1cc(C(F)(F)F)c[c]n1 + C[S](=O)=O,321.0
C-S,COc1cc(C(F)(F)F)cc([S](=O)=O)n1 + methyl radical ([CH3]),305.5

COc1cc(C(N)=O)nc(N(C)C)c1:

bond,radicals formed,bond dissociation enthalpy (kJ/mol)
C-H,COc1[c]c(C(N)=O)nc(N(C)C)c1 + hydrogen atom ([H]),487.6
N-H,COc1cc(C([NH])=O)nc(N(C)C)c1 + hydrogen atom ([H]),483.7
C-H,COc1[c]c(N(C)C)nc(C(N)=O)c1 + hydrogen atom ([H]),471.2
C-N,COc1cc([C]=O)nc(N(C)C)c1 + amino radical ([NH2]),436.5
C-O,methoxy radical (C[O]) + CN(C)c1c[c]cc(C(N)=O)n1,434.6
C-C,COc1c[c]nc(N(C)C)c1 + N[C]=O,416.9
C-H,[CH2]Oc1cc(C(N)=O)nc(N(C)C)c1 + hydrogen atom ([H]),412.9
C-N,COc1c[c]nc(C(N)=O)c1 + C[N]C,405.7
C-H,[CH2]N(C)c1cc(OC)cc(C(N)=O)n1 + hydrogen atom ([H]),380.7
C-N,C[N]c1cc(OC)cc(C(N)=O)n1 + methyl radical ([CH3]),313.4
C-O,methyl radical ([CH3]) + CN(C)c1cc([O])cc(C(N)=O)n1,309.4

COc1cc(CN)nc(C(C)=O)c1:

bond,radicals formed,bond dissociation enthalpy (kJ/mol)
C-H,COc1[c]c(C(C)=O)nc(CN)c1 + hydrogen atom ([H]),482.9
C-H,COc1[c]c(CN)nc(C(C)=O)c1 + hydrogen atom ([H]),477.8
C-O,methoxy radical (C[O]) + CC(=O)c1c[c]cc(CN)n1,434.1
N-H,COc1cc(C[NH])nc(C(C)=O)c1 + hydrogen atom ([H]),417.1
C-H,[CH2]Oc1cc(CN)nc(C(C)=O)c1 + hydrogen atom ([H]),414.2
C-H,[CH2]C(=O)c1cc(OC)cc(CN)n1 + hydrogen atom ([H]),400.2
C-C,COc1c[c]nc(CN)c1 + acetyl radical (C[C]=O),393.5
C-C,COc1c[c]nc(C(C)=O)c1 + [CH2]N,390.2
C-C,COc1cc([C]=O)nc(CN)c1 + methyl radical ([CH3]),371.2
C-H,COc1cc([CH]N)nc(C(C)=O)c1 + hydrogen atom ([H]),326.4
C-N,[CH2]c1cc(OC)cc(C(C)=O)n1 + amino radical ([NH2]),316.3
C-O,methyl radical ([CH3]) + CC(=O)c1cc([O])cc(CN)n1,309.2

COc1cc(CO)cc(F)n1:

bond,radicals formed,bond dissociation enthalpy (kJ/mol)
C-F,COc1cc(CO)c[c]n1 + fluorine atom ([F]),531.0
C-H,COc1cc(CO)[c]c(F)n1 + hydrogen atom ([H]),487.6
C-H,COc1[c]c(CO)cc(F)n1 + hydrogen atom ([H]),486.2
C-O,methoxy radical (C[O]) + OCc1c[c]nc(F)c1,442.7
O-H,COc1cc(C[O])cc(F)n1 + hydrogen atom ([H]),440.3
C-C,COc1c[c]cc(F)n1 + [CH2]O,417.9
C-H,[CH2]Oc1cc(CO)cc(F)n1 + hydrogen atom ([H]),412.6
C-H,COc1cc([CH]O)cc(F)n1 + hydrogen atom ([H]),348.9
C-O,[CH2]c1cc(F)nc(OC)c1 + hydroxyl radical ([OH]),346.2
C-O,methyl radical ([CH3]) + [O]c1cc(CO)cc(F)n1,301.8

COc1cc(F)nc(C2CC2)c1:

bond,radicals formed,bond dissociation enthalpy (kJ/mol)
C-F,COc1c[c]nc(C2CC2)c1 + fluorine atom ([F]),529.0
C-H,COc1[c]c(F)nc(C2CC2)c1 + hydrogen atom ([H]),484.2
C-H,COc1[c]c(C2CC2)nc(F)c1 + hydrogen atom ([H]),479.9
C-C,COc1c[c]nc(F)c1 + [CH]1CC1,471.8
C-H,COc1cc(F)nc(C2[CH]C2)c1 + hydrogen atom ([H]),456.0
C-O,methoxy radical (C[O]) + Fc1c[c]cc(C2CC2)n1,435.5
C-H,COc1cc(F)nc([C]2CC2)c1 + hydrogen atom ([H]),425.5
C-H,[CH2]Oc1cc(F)nc(C2CC2)c1 + hydrogen atom ([H]),412.8
C-O,methyl radical ([CH3]) + [O]c1cc(F)nc(C2CC2)c1,308.0